## Computed proton affinities (isolated molecules, 298.15 K, from a machine-learned potential, ±0.5 kcal/mol)

### O=CC(=O)B(O)O

ion formed: atom | proton affinity (kcal/mol)
O=C(C=[OH+])B(O)O: O | 182.4
O=CC(=[OH+])B(O)O: O | 181.5
O=CC(=O)B(O)[OH2+]: O | 172.5

### O=CC(=O)C(=O)CCO

O=CC(=O)C(=[OH+])CCO: O | 193.3
O=CC(=[OH+])C(=O)CCO: O | 186.8

### O=CC(=O)C(F)(F)F

O=C(C=[OH+])C(F)(F)F: O | 162.7
O=CC(=[OH+])C(F)(F)F: O | 160.1

### O=CC(=O)C1CC1

O=CC(=[OH+])C1CC1: O | 194.6
O=C(C=[OH+])C1CC1: O | 183.4

### O=CC(=O)C1CO1

O=CC(=O)C1C[OH+]1: O | 185.3
O=CC(=[OH+])C1CO1: O | 182.7
O=C(C=[OH+])C1CO1: O | 178.9

### O=CC(=O)Cl

O=CC(=[OH+])Cl: O | 167.4
O=C(Cl)C=[OH+]: O | 164.6

### O=CC(=O)[SiH3]

O=CC(=[OH+])[SiH3]: O | 180.9
O=C([SiH3])C=[OH+]: O | 176.8

### O=CC(=O)c1ccc(Cl)cc1

O=CC(=[OH+])c1ccc(Cl)cc1: O | 198.4
O=C(C=[OH+])c1ccc(Cl)cc1: O | 186.3

### O=CC(=O)c1ccc(F)cc1

O=CC(=[OH+])c1ccc(F)cc1: O | 198.1
O=C(C=[OH+])c1ccc(F)cc1: O | 186.1

### O=CC(=O)c1ccc([N+](=O)[O-])cc1

O=CC(=[OH+])c1ccc([N+](=O)[O-])cc1: O | 181.0
O=C(C=[OH+])c1ccc([N+](=O)[O-])cc1: O | 178.6

### O=CC(=O)c1ccccc1

O=CC(=[OH+])c1ccccc1: O | 199.4
O=C(C=[OH+])c1ccccc1: O | 188.0

### O=CC(=O)c1ccco1

O=CC(=[OH+])c1ccco1: O | 201.5
O=C(C=[OH+])c1ccco1: O | 188.5